**Vibrations of C=C[C@H](CC(C)=O)O/C=C\[SiH3], C8H14O2Si, computed (isolated molecules, harmonic)**

Frequencies (harmonic, cm-1): 19, 43, 54, 70, 74, 84, 114, 130, 136, 251, 299, 305, 328, 339, 429, 475, 497, 575, 600, 662, 687, 714, 733, 795, 826, 859, 920, 948, 954, 960, 965, 970, 976, 1001, 1017, 1053, 1121, 1132, 1167, 1196, 1239, 1251, 1312, 1322, 1352, 1387, 1398, 1412, 1460, 1470, 1473, 1486, 1656, 1694, 1775, 2242, 2246, 2251, 3038, 3043, 3063, 3088, 3113, 3146, 3151, 3157, 3164, 3191, 3244
Zero-point energy: 124.8 kcal/mol
Entropy at 298.15 K (vibrations below 60 cm^-1 counted as 60): 505.1 J/(mol K)
Rotational constants (GHz): 1.672, 0.419, 0.361